Computed bond lengths and angles (isolated molecules, atoms numbered as in the SMILES, hydrogens last)

CC(=O)CC#CBr

bond: length (Å)
- C1-C2: 1.502
- C2=O3: 1.208
- C2-C4: 1.529
- C4-C5: 1.459
- C5#C6: 1.206
- C6-Br7: 1.791

angle: value (degrees)
- C1-C2-O3: 122.9
- C1-C2-C4: 117.4
- O3-C2-C4: 119.6
- C2-C4-C5: 114.4
- C4-C5-C6: 178.9
- C5-C6-Br7: 179.5

O=C(/C=C(/O)c1ccc(F)cc1)CS

bond: length (Å)
- O1=C2: 1.219
- C2-C3: 1.465
- C3=C4: 1.348
- C4-O5: 1.359
- C4-C6: 1.475
- C6:C7: 1.395
- C7:C8: 1.386
- C8:C9: 1.385
- C9-F10: 1.340
- C9:C11: 1.382
- C11:C12: 1.390
- C2-C13: 1.517
- C13-S14: 1.815
- C12:C6: 1.397

angle: value (degrees)
- O1-C2-C3: 125.6
- O1-C2-C13: 119.3
- C3-C2-C13: 115.1
- C2-C3-C4: 126.1
- C3-C4-O5: 116.9
- C3-C4-C6: 128.2
- O5-C4-C6: 115.0
- C4-C6-C7: 121.2
- C4-C6-C12: 119.3
- C7-C6-C12: 119.4
- C6-C7-C8: 120.5
- C7-C8-C9: 118.6
- C8-C9-F10: 118.7
- C8-C9-C11: 122.5

O=C(/C=C(\O)c1ccc(F)cc1)CS

bond: length (Å)
- O1=C2: 1.240
- C2-C3: 1.438
- C3=C4: 1.366
- C4-O5: 1.326
- C4-C6: 1.472
- C6:C7: 1.397
- C7:C8: 1.388
- C8:C9: 1.383
- C9-F10: 1.340
- C9:C11: 1.384
- C11:C12: 1.386
- C2-C13: 1.507
- C13-S14: 1.815
- C12:C6: 1.397

angle: value (degrees)
- O1-C2-C3: 122.8
- O1-C2-C13: 118.7
- C3-C2-C13: 118.5
- C2-C3-C4: 120.5
- C3-C4-O5: 121.5
- C3-C4-C6: 124.3
- O5-C4-C6: 114.1
- C4-C6-C7: 119.3
- C4-C6-C12: 121.5
- C7-C6-C12: 119.2
- C6-C7-C8: 120.7
- C7-C8-C9: 118.5
- C8-C9-F10: 118.9
- C8-C9-C11: 122.4

O=C[C@H]1CCC=C[C@H]1CCl

bond: length (Å)
- O1=C2: 1.207
- C2-C3: 1.508
- C3-C4: 1.537
- C4-C5: 1.525
- C5-C6: 1.500
- C6=C7: 1.333
- C7-C8: 1.507
- C8-C9: 1.522
- C9-Cl10: 1.791
- C8-C3: 1.528

angle: value (degrees)
- O1-C2-C3: 126.3
- C2-C3-C4: 107.6
- C2-C3-C8: 115.7
- C4-C3-C8: 109.7
- C3-C4-C5: 111.2
- C4-C5-C6: 111.7
- C5-C6-C7: 123.3
- C6-C7-C8: 123.7
- C7-C8-C9: 109.5
- C7-C8-C3: 111.6
- C9-C8-C3: 114.4
- C8-C9-Cl10: 111.3

O=C[C@H]1CCC=C[C@@H]1CCl

bond: length (Å)
- O1=C2: 1.208
- C2-C3: 1.504
- C3-C4: 1.533
- C4-C5: 1.522
- C5-C6: 1.500
- C6=C7: 1.333
- C7-C8: 1.504
- C8-C9: 1.523
- C9-Cl10: 1.792
- C8-C3: 1.523

angle: value (degrees)
- O1-C2-C3: 125.2
- C2-C3-C4: 108.7
- C2-C3-C8: 113.1
- C4-C3-C8: 111.1
- C3-C4-C5: 110.6
- C4-C5-C6: 111.2
- C5-C6-C7: 123.2
- C6-C7-C8: 124.3
- C7-C8-C9: 111.0
- C7-C8-C3: 111.3
- C9-C8-C3: 112.7
- C8-C9-Cl10: 112.3

O=Cc1ccc(/N=C(/F)c2ccc[nH]2)cc1

bond: length (Å)
- O1=C2: 1.210
- C2-C3: 1.475
- C3:C4: 1.393
- C4:C5: 1.388
- C5:C6: 1.396
- C6-N7: 1.399
- N7=C8: 1.259
- C8-F9: 1.338
- C8-C10: 1.447
- C10:C11: 1.384
- C11:C12: 1.409
- C12:C13: 1.379
- C13:N14: 1.358
- C6:C15: 1.402
- C15:C16: 1.384
- C16:C3: 1.397
- N14:C10: 1.375

angle: value (degrees)
- O1-C2-C3: 124.4
- C2-C3-C4: 119.6
- C2-C3-C16: 120.7
- C4-C3-C16: 119.6
- C3-C4-C5: 120.6
- C4-C5-C6: 119.7
- C5-C6-N7: 120.0
- C5-C6-C15: 119.9
- N7-C6-C15: 120.1
- C6-N7-C8: 121.3
- N7-C8-F9: 116.2
- N7-C8-C10: 133.0
- F9-C8-C10: 110.7
- C8-C10-C11: 128.0